# Conformers, computed (gas phase, atoms numbered as in the SMILES, hydrogens last, ±0.1 kcal/mol)

## C=C(C)[C@H](O)CC(=O)CCF

conformer	shape	relative energy (kcal/mol)
1	C1-C2-C4-O5 8°; C2-C4-O5-H18 173°; C2-C4-C6-C7 -178°; C4-C6-C7-O8 -2°; C6-C7-C9-C10 -110°; hydrogen bond O5-H···O8 2.09 Å	0.00
2	C1-C2-C4-O5 7°; C2-C4-O5-H18 175°; C2-C4-C6-C7 -177°; C4-C6-C7-O8 -8°; C6-C7-C9-C10 173°; hydrogen bond O5-H···O8 2.06 Å	0.15
3	C1-C2-C4-O5 129°; C2-C4-O5-H18 169°; C2-C4-C6-C7 -179°; C4-C6-C7-O8 -3°; C6-C7-C9-C10 -106°; hydrogen bond O5-H···O8 2.08 Å	0.46
4	C1-C2-C4-O5 126°; C2-C4-O5-H18 170°; C2-C4-C6-C7 -178°; C4-C6-C7-O8 -6°; C6-C7-C9-C10 176°; hydrogen bond O5-H···O8 2.07 Å	0.50
5	C1-C2-C4-O5 13°; C2-C4-O5-H18 -87°; C2-C4-C6-C7 61°; C4-C6-C7-O8 63°; C6-C7-C9-C10 178°; hydrogen bond O5-H···O8 2.00 Å	0.67

## C[C@H](C[C@H]1CO1)OC(=O)CF

conformer	shape	relative energy (kcal/mol)
1	C1-C2-C3-C4 178°; C2-C3-C4-C5 -141°; C1-C2-O7-C8 -81°; C2-O7-C8-O9 1°; O7-C8-C10-F11 3°	0.00
2	C1-C2-C3-C4 -71°; C2-C3-C4-C5 -148°; C1-C2-O7-C8 -167°; C2-O7-C8-O9 10°; O7-C8-C10-F11 -172°	0.15
3	C1-C2-C3-C4 69°; C2-C3-C4-C5 -150°; C1-C2-O7-C8 -158°; C2-O7-C8-O9 0°; O7-C8-C10-F11 178°	0.21
4	C1-C2-C3-C4 177°; C2-C3-C4-C5 92°; C1-C2-O7-C8 -83°; C2-O7-C8-O9 1°; O7-C8-C10-F11 8°	0.40
5	C1-C2-C3-C4 67°; C2-C3-C4-C5 -151°; C1-C2-O7-C8 -83°; C2-O7-C8-O9 -1°; O7-C8-C10-F11 2°	0.64

## C[C@H](C[C@@H]1CO1)OC(=O)CF

conformer	shape	relative energy (kcal/mol)
1	C1-C2-C3-C4 -178°; C2-C3-C4-C5 149°; C1-C2-O7-C8 -146°; C2-O7-C8-O9 6°; O7-C8-C10-F11 -15°	0.00
2	C1-C2-C3-C4 -57°; C2-C3-C4-C5 152°; C1-C2-O7-C8 -81°; C2-O7-C8-O9 0°; O7-C8-C10-F11 2°	0.44
3	C1-C2-C3-C4 -56°; C2-C3-C4-C5 152°; C1-C2-O7-C8 -155°; C2-O7-C8-O9 -1°; O7-C8-C10-F11 178°	0.53
4	C1-C2-C3-C4 -55°; C2-C3-C4-C5 153°; C1-C2-O7-C8 -153°; C2-O7-C8-O9 0°; O7-C8-C10-F11 5°	0.60
5	C1-C2-C3-C4 -56°; C2-C3-C4-C5 153°; C1-C2-O7-C8 -81°; C2-O7-C8-O9 -1°; O7-C8-C10-F11 -180°	0.71

## CSC[C@H](C)OC(=O)CS

conformer	shape	relative energy (kcal/mol)
1	C1-S2-C3-C4 68°; S2-C3-C4-C5 175°; C3-C4-O6-C7 -103°; C4-O6-C7-O8 -9°; O6-C7-C9-S10 149°	0.00
2	C1-S2-C3-C4 -80°; S2-C3-C4-C5 -76°; C3-C4-O6-C7 -79°; C4-O6-C7-O8 -4°; O6-C7-C9-S10 -76°	0.20
3	C1-S2-C3-C4 -79°; S2-C3-C4-C5 -75°; C3-C4-O6-C7 -79°; C4-O6-C7-O8 -2°; O6-C7-C9-S10 150°	0.50
4	C1-S2-C3-C4 81°; S2-C3-C4-C5 55°; C3-C4-O6-C7 -80°; C4-O6-C7-O8 0°; O6-C7-C9-S10 -114°	0.85
5	C1-S2-C3-C4 72°; S2-C3-C4-C5 -176°; C3-C4-O6-C7 -150°; C4-O6-C7-O8 -1°; O6-C7-C9-S10 -154°	1.45